Effects of one substituent, computed (isolated molecules, 298.15 K, ±2 kJ/mol)

Bond dissociation enthalpy:

substituent: molecule; product; bond dissociation enthalpy (kJ/mol)
- isopropyl: CC(C)CNCC(C)C; CC(C)C[N]CC(C)C + [H]; 388.5
- ethyl: CCCNCC(C)C; CCC[N]CC(C)C + [H]; 389.1
- carbamoyl: CC(C)CNCC(N)=O; CC(C)C[N]CC(N)=O + [H]; 390.5
- H: CNCC(C)C; C[N]CC(C)C + [H]; 390.6
- cyclopropyl: CC(C)CNCC1CC1; CC(C)C[N]CC1CC1 + [H]; 391.5
- vinyl: C=CCNCC(C)C; C=CC[N]CC(C)C + [H]; 393.1
- methylthio: CSCNCC(C)C; CSC[N]CC(C)C + [H]; 394.0
- carboxy: CC(C)CNCC(=O)O; CC(C)C[N]CC(=O)O + [H]; 394.3
- phenyl: CC(C)CNCc1ccccc1; CC(C)C[N]Cc1ccccc1 + [H]; 394.7
- acetyl: CC(=O)CNCC(C)C; CC(=O)C[N]CC(C)C + [H]; 395.3
- formyl: CC(C)CNCC=O; CC(C)C[N]CC=O + [H]; 396.0
- trifluoromethyl: CC(C)CNCC(F)(F)F; CC(C)C[N]CC(F)(F)F + [H]; 396.4
- mercapto: CC(C)CNCS; CC(C)C[N]CS + [H]; 397.8
- ethynyl: C#CCNCC(C)C; C#CC[N]CC(C)C + [H]; 400.2
- methoxy: COCNCC(C)C; COC[N]CC(C)C + [H]; 400.7
- cyano: CC(C)CNCC#N; CC(C)C[N]CC#N + [H]; 403.3
- methoxycarbonyl: COC(=O)CNCC(C)C; COC(=O)C[N]CC(C)C + [H]; 405.1
- chloro: CC(C)CNCCl; CC(C)C[N]CCl + [H]; 413.6
- acetoxy: CC(=O)OCNCC(C)C; CC(=O)OC[N]CC(C)C + [H]; 414.5
- nitro: CC(C)CNC[N+](=O)[O-]; CC(C)C[N]C[N+](=O)[O-] + [H]; 421.7

- trifluoromethyl: O=CN(C[SiH3])CC(F)(F)F; [CH]=O + FC(F)(F)C[N]C[SiH3]; 374.1
- carboxymethyl: O=CN(C[SiH3])CCC(=O)O; [CH]=O + O=C(O)CC[N]C[SiH3]; 376.1
- tert-butyl: CC(C)(C)CN(C=O)C[SiH3]; CC(C)(C)C[N]C[SiH3] + [CH]=O; 378.4
- H: CN(C=O)C[SiH3]; C[N]C[SiH3] + [CH]=O; 379.4
- 4-chlorophenyl: O=CN(C[SiH3])Cc1ccc(Cl)cc1; [CH]=O + [SiH3]C[N]Cc1ccc(Cl)cc1; 384.1
- acetamido: CC(=O)NCN(C=O)C[SiH3]; CC(=O)NC[N]C[SiH3] + [CH]=O; 385.9
- 4-aminophenyl: Nc1ccc(CN(C=O)C[SiH3])cc1; Nc1ccc(C[N]C[SiH3])cc1 + [CH]=O; 386.3

Deprotonation enthalpy:

substituent: molecule; product; deprotonation enthalpy (kJ/mol)
- nitro: CCCCC[N+](=O)[O-]; CCCC[CH-][N+](=O)[O-]; 1488.9
- formyl: CCCCCC=O; CCCC[CH-]C=O; 1522.5
- acetyl: CCCCCC(C)=O; CCCC[CH-]C(C)=O; 1529.7
- carboxy: CCCCCC(=O)O; CCCC[CH-]C(=O)O; 1536.9
- methylsulfonyl: CCCCCS(C)(=O)=O; CCCC[CH-]S(C)(=O)=O; 1542.6
- methoxycarbonyl: CCCCCC(=O)OC; CCCC[CH-]C(=O)OC; 1551.0
- carbamoyl: CCCCCC(N)=O; CCCC[CH-]C(N)=O; 1563.8
- cyano: CCCCCC#N; CCCC[CH-]C#N; 1566.9